Conformers (computed, isolated molecules, atoms numbered as in the SMILES, hydrogens last, from a machine-learned potential, ±0.1 kcal/mol):

C=C[C@@H](NC(C)=O)S/C=C\N(C)C:

conformer  shape                                                                                        energy above the lowest (kcal/mol)
1          C1-C2-C3-N4 0°; C2-C3-N4-C5 -144°; C3-N4-C5-C6 -170°; C2-C3-S8-C9 -69°; C3-S8-C9-C10 -90°    0.00
2          C1-C2-C3-N4 7°; C2-C3-N4-C5 -138°; C3-N4-C5-C6 -164°; C2-C3-S8-C9 173°; C3-S8-C9-C10 100°    1.27
3          C1-C2-C3-N4 134°; C2-C3-N4-C5 -149°; C3-N4-C5-C6 -172°; C2-C3-S8-C9 63°; C3-S8-C9-C10 49°    1.44
4          C1-C2-C3-N4 6°; C2-C3-N4-C5 -124°; C3-N4-C5-C6 -171°; C2-C3-S8-C9 172°; C3-S8-C9-C10 -51°    1.46
5          C1-C2-C3-N4 121°; C2-C3-N4-C5 -144°; C3-N4-C5-C6 -172°; C2-C3-S8-C9 -68°; C3-S8-C9-C10 -86°  1.55

C=C[C@@H](NC(C)=O)S/C=C/S:

conformer  shape                                                                                       energy above the lowest (kcal/mol)
1          C1-C2-C3-N4 7°; C2-C3-N4-C5 -145°; C3-N4-C5-C6 -165°; C2-C3-S8-C9 178°; C3-S8-C9-C10 114°   0.00
2          C1-C2-C3-N4 0°; C2-C3-N4-C5 -135°; C3-N4-C5-C6 -173°; C2-C3-S8-C9 -63°; C3-S8-C9-C10 -117°  0.46
3          C1-C2-C3-N4 1°; C2-C3-N4-C5 -139°; C3-N4-C5-C6 -169°; C2-C3-S8-C9 -64°; C3-S8-C9-C10 -127°  0.60
4          C1-C2-C3-N4 130°; C2-C3-N4-C5 -145°; C3-N4-C5-C6 -175°; C2-C3-S8-C9 61°; C3-S8-C9-C10 115°  2.15

C=C[C@@H](NC(C)=O)S/C=C\S:

conformer  shape                                                                                         energy above the lowest (kcal/mol)
1          C1-C2-C3-N4 1°; C2-C3-N4-C5 -152°; C3-N4-C5-C6 -168°; C2-C3-S8-C9 -68°; C3-S8-C9-C10 -105°    0.00
2          C1-C2-C3-N4 7°; C2-C3-N4-C5 -137°; C3-N4-C5-C6 -174°; C2-C3-S8-C9 173°; C3-S8-C9-C10 144°     0.34
3          C1-C2-C3-N4 131°; C2-C3-N4-C5 -143°; C3-N4-C5-C6 -169°; C2-C3-S8-C9 -172°; C3-S8-C9-C10 104°  1.09
4          C1-C2-C3-N4 130°; C2-C3-N4-C5 -143°; C3-N4-C5-C6 -171°; C2-C3-S8-C9 -173°; C3-S8-C9-C10 103°  1.63

C=C[C@@H](NC(C)=O)S/C=C\c1ccc(C#N)cc1:

conformer  shape                                                                                        energy above the lowest (kcal/mol)
1          C1-C2-C3-N4 7°; C2-C3-N4-C5 -137°; C3-N4-C5-C6 -172°; C2-C3-S8-C9 168°; C3-S8-C9-C10 163°    0.00
2          C1-C2-C3-N4 6°; C2-C3-N4-C5 -138°; C3-N4-C5-C6 -171°; C2-C3-S8-C9 168°; C3-S8-C9-C10 163°    0.05
3          C1-C2-C3-N4 125°; C2-C3-N4-C5 -136°; C3-N4-C5-C6 -179°; C2-C3-S8-C9 176°; C3-S8-C9-C10 164°  0.99
4          C1-C2-C3-N4 3°; C2-C3-N4-C5 -146°; C3-N4-C5-C6 -173°; C2-C3-S8-C9 -57°; C3-S8-C9-C10 -173°   1.74

C=C[C@@H](NC(C)=O)S/C=C/c1ccc(Cl)cc1:

conformer  shape                                                                                         energy above the lowest (kcal/mol)
1          C1-C2-C3-N4 3°; C2-C3-N4-C5 -116°; C3-N4-C5-C6 -175°; C2-C3-S8-C9 166°; C3-S8-C9-C10 -6°      0.00
2          C1-C2-C3-N4 129°; C2-C3-N4-C5 -146°; C3-N4-C5-C6 -168°; C2-C3-S8-C9 -176°; C3-S8-C9-C10 130°  0.88
3          C1-C2-C3-N4 6°; C2-C3-N4-C5 -149°; C3-N4-C5-C6 -173°; C2-C3-S8-C9 -57°; C3-S8-C9-C10 147°     3.32
4          C1-C2-C3-N4 7°; C2-C3-N4-C5 -139°; C3-N4-C5-C6 16°; C2-C3-S8-C9 179°; C3-S8-C9-C10 -135°      3.81
5          C1-C2-C3-N4 115°; C2-C3-N4-C5 44°; C3-N4-C5-C6 170°; C2-C3-S8-C9 -76°; C3-S8-C9-C10 -130°     4.55

C=C[C@@H](NC(C)=O)S/C=C\c1ccc(Cl)cc1:

conformer  shape                                                                                       energy above the lowest (kcal/mol)
1          C1-C2-C3-N4 7°; C2-C3-N4-C5 -136°; C3-N4-C5-C6 -172°; C2-C3-S8-C9 170°; C3-S8-C9-C10 160°   0.00
2          C1-C2-C3-N4 1°; C2-C3-N4-C5 -153°; C3-N4-C5-C6 -172°; C2-C3-S8-C9 -64°; C3-S8-C9-C10 -91°   1.20
3          C1-C2-C3-N4 2°; C2-C3-N4-C5 -153°; C3-N4-C5-C6 -166°; C2-C3-S8-C9 -64°; C3-S8-C9-C10 -97°   1.21
4          C1-C2-C3-N4 2°; C2-C3-N4-C5 -155°; C3-N4-C5-C6 -169°; C2-C3-S8-C9 -64°; C3-S8-C9-C10 -94°   1.22
5          C1-C2-C3-N4 2°; C2-C3-N4-C5 -136°; C3-N4-C5-C6 -173°; C2-C3-S8-C9 -59°; C3-S8-C9-C10 -155°  1.39